# Computed enthalpies of isomers (gas phase, 298.15 K)

## C13H13ClN6O3S (±1.4 kJ/mol)

isomer: relative enthalpy (kJ/mol)
- O=C(Nc1nnon1)[C@@H](Cl)[C@H](/C=N/O)Nc1cccc2c1SCC2: 21
- O=C(Nc1nnon1)[C@@H](Cl)[C@H](/C=N\O)Nc1cccc2c1SCC2: 20
- O=C(Nc1nnon1)[C@@H](Cl)[C@@H](/C=N/O)Nc1cccc2c1SCC2: 5
- O=C(Nc1nnon1)[C@@H](Cl)[C@@H](/C=N\O)Nc1cccc2c1SCC2: 0

## C10H19N3O3S (±1.1 kJ/mol)

- CCOCC(=O)N[C@@H]1N[C@H](NC(C)=O)CCS1: 5
- CCOCC(=O)N[C@@H]1N[C@@H](NC(C)=O)CCS1: 0

## C10H16BN (±2 kJ/mol)

- Cc1ccc(BCN(C)C)cc1: 146
- CC(C)(C)CBc1ccncc1: 103
- CC(C)BCc1ccc(N)cc1: 96
- CN(C)BCCc1ccccc1: 8
- Cc1ccc(CBN(C)C)cc1: 0

## C7H15ClN2 (±0.8 kJ/mol)

- C[C@@H](N)N1CCC[C@H](Cl)C1: 0
- C[C@@H](N)N1CCC[C@@H](Cl)C1: 0

## C18H33N2O2P (±1.4 kJ/mol)

- C[C@@H]1CCN[C@@H](P(C)C)[C@@H]([C@H](O)C(=O)[C@]23CCC[C@@H]2NCC3)C1: 78
- C[C@@H]1CCN[C@@H](P(C)C)[C@H]([C@H](O)C(=O)[C@@]23CCC[C@H]2NCC3)C1: 58
- C[C@@H]1CCN[C@@H](P(C)C)[C@@H]([C@@H](O)C(=O)[C@@]23CCC[C@@H]2NCC3)C1: 13
- C[C@@H]1CCN[C@@H](P(C)C)[C@H]([C@H](O)C(=O)[C@]23CCC[C@H]2NCC3)C1: 0

## C11H10F3NO3 (±3 kJ/mol)

- O=[N+]([O-])c1ccc([C@@H]2CC[C@H]2OC(F)(F)F)cc1: 421
- COC(=O)C[C@@H](N=O)c1ccc(C(F)(F)F)cc1: 303
- Nc1ccc(C(=O)CCC(=O)OC(F)(F)F)cc1: 49
- COC(=O)CNC(=O)c1cccc(C(F)(F)F)c1: 45
- CC(=O)N[C@@H](C(=O)O)c1ccc(C(F)(F)F)cc1: 0